## Bond strengths, calculated (isolated molecules, 298.15 K, ±1.9 kJ/mol)

### CC(C)CC(C)(C)Cl

bond: radicals formed; bond dissociation enthalpy (kJ/mol)
C-H: [CH2]C(C)(Cl)CC(C)C + [H]; 425
C-H: [CH2]C(C)CC(C)(C)Cl + [H]; 423
C-H: CC(C)[CH]C(C)(C)Cl + [H]; 405
C-H: C[C](C)CC(C)(C)Cl + [H]; 397
C-C: [CH3] + C[CH]CC(C)(C)Cl; 361
C-C: C[CH]C + [CH2]C(C)(C)Cl; 357
C-C: C[C](Cl)CC(C)C + [CH3]; 356
C-C: [CH2]C(C)C + C[C](C)Cl; 356
C-Cl: C[C](C)CC(C)C + [Cl]; 349

### CC(C)CC(C)(C)F

C-F: C[C](C)CC(C)C + [F]; 482
C-H: [CH2]C(C)(F)CC(C)C + [H]; 432
C-H: [CH2]C(C)CC(C)(C)F + [H]; 426
C-H: CC(C)[CH]C(C)(C)F + [H]; 415
C-H: C[C](C)CC(C)(C)F + [H]; 400
C-C: C[C](F)CC(C)C + [CH3]; 374
C-C: [CH2]C(C)C + C[C](C)F; 371
C-C: C[CH]C + [CH2]C(C)(C)F; 367
C-C: [CH3] + C[CH]CC(C)(C)F; 364

### CC(C)CC(C)(C)N

C-H: [CH2]C(C)(N)CC(C)C + [H]; 426
C-H: [CH2]C(C)CC(C)(C)N + [H]; 422
N-H: CC(C)CC(C)(C)[NH] + [H]; 415
C-H: CC(C)[CH]C(C)(C)N + [H]; 410
C-H: C[C](C)CC(C)(C)N + [H]; 396
C-C: [CH3] + C[CH]CC(C)(C)N; 359
C-C: C[CH]C + [CH2]C(C)(C)N; 356
C-N: C[C](C)CC(C)C + [NH2]; 349
C-C: C[C](N)CC(C)C + [CH3]; 335
C-C: [CH2]C(C)C + C[C](C)N; 331

### CC(C)CC(C)(C)O

O-H: CC(C)CC(C)(C)[O] + [H]; 439
C-H: [CH2]C(C)(O)CC(C)C + [H]; 429
C-H: [CH2]C(C)CC(C)(C)O + [H]; 426
C-H: CC(C)[CH]C(C)(C)O + [H]; 411
C-H: C[C](C)CC(C)(C)O + [H]; 399
C-O: C[C](C)CC(C)C + [OH]; 395
C-C: C[CH]C + [CH2]C(C)(C)O; 361
C-C: [CH3] + C[CH]CC(C)(C)O; 360
C-C: C[C](O)CC(C)C + [CH3]; 352
C-C: [CH2]C(C)C + C[C](C)O; 350